Deprotonation enthalpies (calculated, isolated molecules, 298.15 K, ±0.4 kcal/mol)

CC(C)(F)CO:

ion formed: atom, deprotonation enthalpy (kcal/mol)
CC(C)(F)C[O-]: O, 370.3

CC(C)(F)CS:

CC(C)(F)C[S-]: S, 347.3